**Bond dissociation enthalpies (calculated, isolated molecules, 298.15 K, some bonds left out, ±2 kJ/mol)**

CC(=O)NCC(O)=CO:

| bond | radicals formed | bond dissociation enthalpy (kJ/mol) |
| --- | --- | --- |
| C-O | [CH]=C(O)CNC(C)=O + [OH] | 470.5 |
| C-H | CC(=O)NCC(O)=[C]O + [H] | 463.9 |
| C-O | CC(=O)NC[C]=CO + [OH] | 463.5 |
| C-C | [CH2]NC(C)=O + O[C]=CO | 429.1 |
| C-N | C[C]=O + [NH]CC(O)=CO | 416.5 |
| C-H | [CH2]C(=O)NCC(O)=CO + [H] | 412.6 |
| C-C | [CH3] + O=[C]NCC(O)=CO | 382.1 |
| C-N | CC([NH])=O + [CH2]C(O)=CO | 351.5 |
| C-H | CC(=O)N[CH]C(O)=CO + [H] | 346.0 |
| O-H | CC(=O)NCC(O)=C[O] + [H] | 321.2 |
| O-H | CC(=O)NCC([O])=CO + [H] | 315.6 |

CC(=O)OC=C(O)Cc1ccncc1:

| bond | radicals formed | bond dissociation enthalpy (kJ/mol) |
| --- | --- | --- |
| C-H | CC(=O)O[C]=C(O)Cc1ccncc1 + [H] | 483.7 |
| C-H | CC(=O)OC=C(O)Cc1[c]cncc1 + [H] | 473.9 |
| C-O | CC(=O)OC=[C]Cc1ccncc1 + [OH] | 469.0 |
| C-H | CC(=O)OC=C(O)Cc1c[c]ncc1 + [H] | 449.0 |
| C-O | CC([O])=O + [CH]=C(O)Cc1ccncc1 | 422.8 |
| C-H | [CH2]C(=O)OC=C(O)Cc1ccncc1 + [H] | 411.0 |
| C-C | [CH3] + O=[C]OC=C(O)Cc1ccncc1 | 399.3 |
| C-C | CC(=O)OC=[C]O + [CH2]c1ccncc1 | 381.5 |
| C-C | [CH2]C(O)=COC(C)=O + [c]1ccncc1 | 370.7 |
| O-H | CC(=O)OC=C([O])Cc1ccncc1 + [H] | 336.2 |
| C-H | CC(=O)OC=C(O)[CH]c1ccncc1 + [H] | 334.8 |
| C-O | C[C]=O + [O]C=C(O)Cc1ccncc1 | 267.5 |

CC(=O)OCC(O)=CC1CCC1:

| bond | radicals formed | bond dissociation enthalpy (kJ/mol) |
| --- | --- | --- |
| C-O | CC(=O)OC[C]=CC1CCC1 + [OH] | 469.6 |
| C-H | CC(=O)OCC(O)=[C]C1CCC1 + [H] | 469.4 |
| C-C | [CH]=C(O)COC(C)=O + [CH]1CCC1 | 444.0 |
| C-C | [CH2]OC(C)=O + O[C]=CC1CCC1 | 431.2 |
| C-H | CC(=O)OCC(O)=CC1[CH]CC1 + [H] | 421.5 |
| C-O | C[C]=O + [O]CC(O)=CC1CCC1 | 420.1 |
| C-H | CC(=O)OCC(O)=CC1C[CH]C1 + [H] | 419.9 |
| C-H | [CH2]C(=O)OCC(O)=CC1CCC1 + [H] | 412.4 |
| C-C | [CH3] + O=[C]OCC(O)=CC1CCC1 | 402.4 |
| C-H | CC(=O)O[CH]C(O)=CC1CCC1 + [H] | 375.7 |
| O-H | CC(=O)OCC([O])=CC1CCC1 + [H] | 352.6 |
| C-H | CC(=O)OCC(O)=C[C]1CCC1 + [H] | 349.2 |
| C-O | CC([O])=O + [CH2]C(O)=CC1CCC1 | 321.3 |

CC(C)(C)C=C(O)Cc1ccc(N)cc1:

| bond | radicals formed | bond dissociation enthalpy (kJ/mol) |
| --- | --- | --- |
| C-H | CC(C)(C)C=C(O)Cc1c[c]c(N)cc1 + [H] | 473.2 |
| C-H | CC(C)(C)C=C(O)Cc1[c]cc(N)cc1 + [H] | 470.5 |
| C-H | CC(C)(C)[C]=C(O)Cc1ccc(N)cc1 + [H] | 464.4 |
| C-O | CC(C)(C)C=[C]Cc1ccc(N)cc1 + [OH] | 448.6 |
| C-N | CC(C)(C)C=C(O)Cc1cc[c]cc1 + [NH2] | 437.0 |
| C-H | [CH2]C(C)(C)C=C(O)Cc1ccc(N)cc1 + [H] | 422.3 |
| C-C | C[C](C)C + [CH]=C(O)Cc1ccc(N)cc1 | 410.2 |
| N-H | CC(C)(C)C=C(O)Cc1ccc([NH])cc1 + [H] | 380.7 |
| C-C | [CH2]C(O)=CC(C)(C)C + Nc1cc[c]cc1 | 380.4 |
| C-C | CC(C)(C)C=[C]O + [CH2]c1ccc(N)cc1 | 367.3 |
| C-H | CC(C)(C)C=C(O)[CH]c1ccc(N)cc1 + [H] | 352.9 |
| O-H | CC(C)(C)C=C([O])Cc1ccc(N)cc1 + [H] | 339.3 |
| C-C | [CH3] + C[C](C)C=C(O)Cc1ccc(N)cc1 | 305.7 |

CC(C)(C)CC(O)=CS(C)(=O)=O:

| bond | radicals formed | bond dissociation enthalpy (kJ/mol) |
| --- | --- | --- |
| C-H | CC(C)(C)CC(O)=[C]S(C)(=O)=O + [H] | 481.3 |
| C-O | CC(C)(C)C[C]=CS(C)(=O)=O + [OH] | 475.4 |
| C-H | [CH2]S(=O)(=O)C=C(O)CC(C)(C)C + [H] | 433.1 |
| C-C | [CH2]C(C)(C)C + CS(=O)(=O)C=[C]O | 431.7 |
| C-H | [CH2]C(C)(C)CC(O)=CS(C)(=O)=O + [H] | 428.9 |
| O-H | CC(C)(C)CC([O])=CS(C)(=O)=O + [H] | 397.2 |
| C-S | [CH]=C(O)CC(C)(C)C + C[S](=O)=O | 379.9 |
| C-H | CC(C)(C)[CH]C(O)=CS(C)(=O)=O + [H] | 378.2 |
| C-C | [CH3] + C[C](C)CC(O)=CS(C)(=O)=O | 364.6 |
| C-C | C[C](C)C + [CH2]C(O)=CS(C)(=O)=O | 323.1 |
| C-S | CC(C)(C)CC(O)=C[S](=O)=O + [CH3] | 302.5 |

CC(C)CC(O)=CC(C)(C)C:

| bond | radicals formed | bond dissociation enthalpy (kJ/mol) |
| --- | --- | --- |
| C-H | CC(C)CC(O)=[C]C(C)(C)C + [H] | 456.5 |
| C-O | CC(C)C[C]=CC(C)(C)C + [OH] | 443.7 |
| C-H | [CH2]C(C)CC(O)=CC(C)(C)C + [H] | 425.7 |
| C-C | [CH2]C(C)C + CC(C)(C)C=[C]O | 418.1 |
| C-H | [CH2]C(C)(C)C=C(O)CC(C)C + [H] | 414.7 |
| C-H | C[C](C)CC(O)=CC(C)(C)C + [H] | 406.8 |
| C-C | [CH]=C(O)CC(C)C + C[C](C)C | 404.8 |
| C-C | [CH3] + C[CH]CC(O)=CC(C)(C)C | 367.6 |
| C-H | CC(C)[CH]C(O)=CC(C)(C)C + [H] | 366.0 |
| O-H | CC(C)CC([O])=CC(C)(C)C + [H] | 336.1 |
| C-C | C[CH]C + [CH2]C(O)=CC(C)(C)C | 311.1 |
| C-C | C[C](C)C=C(O)CC(C)C + [CH3] | 310.2 |

CC(C)CC(O)=CC=O:

| bond | radicals formed | bond dissociation enthalpy (kJ/mol) |
| --- | --- | --- |
| C-O | CC(C)C[C]=CC=O + [OH] | 499.1 |
| C-H | CC(C)CC(O)=[C]C=O + [H] | 490.1 |
| C-C | [CH]=C(O)CC(C)C + [CH]=O | 457.4 |
| C-H | [CH2]C(C)CC(O)=CC=O + [H] | 426.8 |
| C-H | C[C](C)CC(O)=CC=O + [H] | 410.7 |
| O-H | CC(C)CC([O])=CC=O + [H] | 396.1 |
| C-H | CC(C)CC(O)=C[C]=O + [H] | 391.1 |
| C-C | [CH3] + C[CH]CC(O)=CC=O | 373.2 |
| C-H | CC(C)[CH]C(O)=CC=O + [H] | 366.6 |
| C-C | C[CH]C + [CH2]C(O)=CC=O | 323.0 |

CC(O)=CB(O)O:

| bond | radicals formed | bond dissociation enthalpy (kJ/mol) |
| --- | --- | --- |
| B-O | CC(O)=C[B]O + [OH] | 624.5 |
| C-B | [CH]=C(C)O + O[B]O | 523.8 |
| O-H | CC(O)=CB([O])O + [H] | 486.9 |
| C-O | C[C]=CB(O)O + [OH] | 476.4 |
| C-H | CC(O)=[C]B(O)O + [H] | 467.7 |
| C-C | [CH3] + O[C]=CB(O)O | 432.0 |
| C-H | [CH2]C(O)=CB(O)O + [H] | 379.4 |
| O-H | CC([O])=CB(O)O + [H] | 358.3 |